Relaxed molecules: calculated positions (Å); atoms in the order of the SMILES, hydrogens last

atom x y z
N1 -0.642 1.130 -2.496
C2 0.173 0.991 -1.324
C3 -0.189 1.836 -0.154
C4 -0.497 0.351 -0.128
C5 0.294 -0.510 0.745
C6 -0.200 -1.568 1.384
N7 0.652 -2.380 2.233
O8 0.110 -3.335 2.776
O9 1.831 -2.080 2.359
H10 -0.568 0.316 -3.089
H11 -0.353 1.932 -3.039
H12 1.227 0.759 -1.443
H13 0.603 2.190 0.488
H14 -1.036 2.493 -0.274
H15 -1.532 0.083 -0.280
H16 1.344 -0.283 0.887
H17 -1.215 -1.927 1.356

Bonds of each atom but hydrogen, with their lengths:
N1: C2 1.434, H10 1.010, H11 1.011
C2: N1 1.434, C3 1.488, C4 1.513, H12 1.086
C3: C2 1.488, C4 1.517, H13 1.079, H14 1.079
C4: C2 1.513, C3 1.517, C5 1.459, H15 1.080
C5: C4 1.459, C6 1.331, H16 1.084
C6: C5 1.331, N7 1.451, H17 1.077
N7: C6 1.451, O8 1.225, O9 1.223
O8: N7 1.225
O9: N7 1.223

Double bonds: C5=C6, N7=O8

SMILES: N[C@H]1C[C@@H]1/C=C/[N+](=O)[O-]

---

atom x y z
C1 2.025 -4.245 1.477
Si2 2.550 -2.492 1.101
C3 3.751 -1.919 2.415
C4 3.360 -2.414 -0.579
C5 1.055 -1.386 1.119
C6 0.631 -0.656 0.068
C7 -0.531 0.209 0.086
C8 -0.937 0.932 -0.976
C9 -2.093 1.803 -0.963
C10 -2.479 2.534 -2.022
C11 -3.665 3.453 -2.078
C12 -4.254 3.808 -0.726
O13 -3.360 4.565 0.073
H14 2.889 -4.910 1.525
H15 1.348 -4.626 0.711
H16 1.509 -4.303 2.436
H17 4.090 -0.901 2.219
H18 4.628 -2.566 2.453
H19 3.286 -1.930 3.402
H20 3.698 -1.403 -0.814
H21 2.677 -2.733 -1.368
H22 4.231 -3.070 -0.612
H23 0.468 -1.304 2.034
H24 1.177 -0.696 -0.871
H25 -1.091 0.266 1.014
H26 -0.372 0.872 -1.901
H27 -2.655 1.843 -0.036
H28 -1.890 2.457 -2.931
H29 -3.376 4.376 -2.586
H30 -4.443 2.994 -2.697
H31 -5.133 4.434 -0.861
H32 -4.574 2.903 -0.200
H33 -2.516 4.107 0.081

Bonds of each atom but hydrogen, with their lengths:
C1: Si2 1.868, H14 1.091, H15 1.091, H16 1.091
Si2: C1 1.868, C3 1.870, C4 1.867, C5 1.860
C3: Si2 1.870, H17 1.091, H18 1.090, H19 1.091
C4: Si2 1.867, H20 1.092, H21 1.091, H22 1.091
C5: Si2 1.860, C6 1.348, H23 1.090
C6: C5 1.348, C7 1.449, H24 1.087
C7: C6 1.449, C8 1.347, H25 1.085
C8: C7 1.347, C9 1.447, H26 1.086
C9: C8 1.447, C10 1.343, H27 1.085
C10: C9 1.343, C11 1.501, H28 1.086
C11: C10 1.501, C12 1.517, H29 1.092, H30 1.095
C12: C11 1.517, O13 1.418, H31 1.088, H32 1.095
O13: C12 1.418, H33 0.960

Double bonds: C5=C6, C7=C8, C9=C10

SMILES: C[Si](C)(C)/C=C/C=C/C=C/CCO

---

atom x y z
N1 -4.459 -0.894 0.663
C2 -3.831 -1.210 -0.254
C3 -3.011 -1.599 -1.401
C4 -1.575 -1.112 -1.231
C5 -0.756 -1.533 -2.421
O6 -1.179 -2.150 -3.357
O7 0.563 -1.191 -2.436
N8 0.954 -0.455 -1.287
C9 2.187 -0.162 -1.418
O10 2.851 0.534 -0.490
C11 2.114 0.938 0.633
C12 1.392 2.118 0.575
C13 0.703 2.532 1.707
C14 0.746 1.772 2.872
C15 1.484 0.595 2.908
C16 2.177 0.168 1.780
H17 -3.450 -1.187 -2.307
H18 -3.038 -2.682 -1.504
H19 -1.532 -0.029 -1.129
H20 -1.125 -1.510 -0.323
H21 2.795 -0.445 -2.267
H22 1.372 2.690 -0.341
H23 0.132 3.450 1.680
H24 0.208 2.098 3.750
H25 1.523 0.006 3.813
H26 2.757 -0.744 1.782

Bonds of each atom but hydrogen, with their lengths:
N1: C2 1.155
C2: N1 1.155, C3 1.463
C3: C2 1.463, C4 1.526, H17 1.088, H18 1.088
C4: C3 1.526, C5 1.505, H19 1.089, H20 1.089
C5: C4 1.505, O6 1.198, O7 1.363
O6: C5 1.198
O7: C5 1.363, N8 1.419
N8: O7 1.419, C9 1.274
C9: N8 1.274, O10 1.337, H21 1.082
O10: C9 1.337, C11 1.403
C11: O10 1.403, C12 1.385, C16 1.383
C12: C11 1.385, C13 1.388, H22 1.080
C13: C12 1.388, C14 1.392, H23 1.081
C14: C13 1.392, C15 1.390, H24 1.080
C15: C14 1.390, C16 1.391, H25 1.080
C16: C11 1.383, C15 1.391, H26 1.081

Double bonds: C5=O6, N8=C9
Triple bond: N1#C2
Aromatic bonds: C11:C12, C11:C16, C12:C13, C13:C14, C14:C15, C15:C16

SMILES: N#CCCC(=O)O/N=C/Oc1ccccc1